# Bond strengths, computed (gas phase, 298.15 K, ±0.5 kcal/mol)

## COC1CCCC1CO

bond: radicals formed | bond dissociation enthalpy (kcal/mol)
- C-O: [CH3] (methyl radical) + [O]C1CCCC1CO | 83.0
- C-O: C[O] (methoxy radical) + OCC1[CH]CCC1 | 85.8
- C-C: COC1[CH]CCC1 + [CH2]O | 86.1
- C-H: COC1CCCC1[CH]O + [H] (hydrogen atom) | 93.5
- C-H: CO[C]1CCCC1CO + [H] (hydrogen atom) | 93.7
- C-H: COC1CCC[C]1CO + [H] (hydrogen atom) | 95.7
- C-H: [CH2]OC1CCCC1CO + [H] (hydrogen atom) | 96.0
- C-O: [CH2]C1CCCC1OC + [OH] (hydroxyl radical) | 96.0
- C-H: COC1C[CH]CC1CO + [H] (hydrogen atom) | 96.4
- C-H: COC1CC[CH]C1CO + [H] (hydrogen atom) | 97.0
- C-H: COC1[CH]CCC1CO + [H] (hydrogen atom) | 97.1
- O-H: COC1CCCC1C[O] + [H] (hydrogen atom) | 106.0

## C#CCOCC#C

- C-O: C#C[CH2] + C#CC[O] | 73.6
- C-H: C#C[CH]OCC#C + [H] (hydrogen atom) | 85.7
- C-C: [C]#C + C#CCO[CH2] | 120.4
- C-H: [C]#CCOCC#C + [H] (hydrogen atom) | 133.1